Computed conformers of C=CCC/C(CC)=N\C (isolated molecules, atoms numbered as in the SMILES, hydrogens last, ±0.4 kJ/mol)

conformer,shape,ΔE (kJ/mol)
1,C1-C2-C3-C4 117°; C2-C3-C4-C5 177°; C3-C4-C5-C6 -88°; C4-C5-C6-C7 172°,0.0
2,C1-C2-C3-C4 -118°; C2-C3-C4-C5 -178°; C3-C4-C5-C6 89°; C4-C5-C6-C7 81°,2.4
3,C1-C2-C3-C4 118°; C2-C3-C4-C5 180°; C3-C4-C5-C6 88°; C4-C5-C6-C7 81°,2.5
4,C1-C2-C3-C4 1°; C2-C3-C4-C5 66°; C3-C4-C5-C6 37°; C4-C5-C6-C7 173°,2.7
5,C1-C2-C3-C4 -1°; C2-C3-C4-C5 -179°; C3-C4-C5-C6 89°; C4-C5-C6-C7 81°,3.0